Dissociation curves of C#C[SiH2]CO and C=O, H···O (calculated, isolated molecules, molecules kept rigid in the shapes that they have in contact, zero with the same shapes far apart, ±0.004 eV):

distance (Å): interaction energy (eV)
- 1.50: -0.078
- 1.70: -0.258
- 1.90: -0.296
- 2.10: -0.277
- 2.30: -0.239
- 2.60: -0.181
- 2.90: -0.135
- 3.40: -0.082
- 3.90: -0.050
- 4.90: -0.020
- 5.90: -0.008
- 7.90: -0.003